Computed forces (±0.9 kJ/mol/Å), one bond to hydrogen stretched or pressed. Atoms in the order of the SMILES, hydrogens last

molecule                               bond    relaxed length (Å)  length (Å)  force on H, away from its neighbour (kJ/mol/Å)  energy above the relaxed shape (kJ/mol)
C=C[C@H](C[C@@H](C=C)[S@](C)=O)C(N)=O  C3–H17  1.086               0.957       619.4                                           35.5
CC(=O)OC[C@H](F)C(N)=O                 C6–H16  1.089               0.958       619.8                                           35.7